## Electron affinities of radicals, calculated (isolated molecules, 298.15 K, machine-learned potential, ±2 kJ/mol)

radical: anion, electron affinity (kJ/mol)
- [NH]CCN=CCF: [NH-]CCN=CCF, 98.7
- [NH]CCN=Cc1cccs1: [NH-]CCN=Cc1cccs1, 107.9
- [NH]CC=NCc1ccccc1: [NH-]CC=NCc1ccccc1, 114.5
- NCC=NC[O]: NCC=NC[O-], 228.1
- NCCN=C[CH]C(=O)O: NCCN=C[CH-]C(=O)O, 251.7
- NCN=C[CH]C(=O)O: NCN=C[CH-]C(=O)O, 257.9
- NCCN=CCC([O])=O: NCCN=CCC(=O)[O-], 354.5
- NCN=CCC([O])=O: NCN=CCC(=O)[O-], 360.6